**Spider of single atoms of C, H, N and O, C10H9N9O10, calculated**

Start (Å):
C 1.26 0.16 -0.08
O -0.33 1.11 0.10
H -1.02 0.55 -0.07
C -1.04 -0.47 0.09
N -0.18 -1.14 0.02
O 0.71 -0.97 -0.06
H 2.16 0.79 0.43
C 2.92 1.25 0.96
N 3.64 1.45 -0.02
O 4.45 1.85 -0.79
H 0.79 2.10 0.58
C 1.18 3.08 0.90
N 1.41 3.71 0.11
O 1.76 4.40 -0.70
H -0.88 2.04 0.57
C -1.30 2.98 0.89
N -1.56 3.66 0.06
O -1.91 4.30 -0.77
H -2.17 0.85 0.52
C -2.97 1.24 1.04
N -3.55 1.48 0.11
O -4.35 1.84 -0.79
H -2.03 -0.86 0.55
C -3.02 -1.26 0.85
N -3.70 -1.61 0.09
O -4.45 -1.71 -0.85
H -0.87 -2.19 0.59
C -1.23 -2.92 0.87
N -1.57 -3.69 0.13
O -1.87 -4.40 -0.89
H 0.82 -2.07 0.39
C 1.34 -2.95 0.97
N 1.58 -3.68 0.12
O 1.87 -4.41 -0.73
H 2.01 -0.84 0.59
C 3.01 -1.18 0.89
N 3.67 -1.46 -0.04
O 4.40 -1.76 -0.77

Relaxed: 8 CHNO, CO2 (carbon dioxide) and CHN
Energy released: 5287 kJ/mol, ±2%